**Calculated bonds broken and formed (gas phase, 298.15 K, bond dissociation enthalpies in kcal/mol, from a machine-learned potential, ±0.5 kcal/mol)**

COC(=S)CBr + methane (C) → bromomethane (CBr) + COC(C)=S; broken Br-C in COC(=S)CBr 57.4, C-H in methane (C) 104.7; formed Br-C in bromomethane (CBr) 70.2, C-H in COC(C)=S 91.6; ΔH 162.1 - 161.8 = 0.3 kcal/mol

COC(=S)CC(F)(F)F + methane (C) → fluoromethane (CF) + COC(=S)CC(F)F; broken F-C in COC(=S)CC(F)(F)F 126.5, C-H in methane (C) 104.7; formed F-C in fluoromethane (CF) 110.3, C-H in COC(=S)CC(F)F 102.6; ΔH 231.2 - 212.9 = 18.3 kcal/mol

COC(=S)CC(F)F + hydrogen fluoride (F) → FC(=S)CC(F)F + methanol (CO); broken C-O in COC(=S)CC(F)F 95.9, F-H in hydrogen fluoride (F) 136.3; formed C-F in FC(=S)CC(F)F 111.0, O-H in methanol (CO) 104.7; ΔH 232.2 - 215.7 = 16.5 kcal/mol

COC(=S)CC(N)=O + chlorine (ClCl) → COC(=S)C(Cl)C(N)=O + hydrogen chloride (Cl); broken C-H in COC(=S)CC(N)=O 88.3, Cl-Cl in chlorine (ClCl) 57.8; formed C-Cl in COC(=S)C(Cl)C(N)=O 67.3, H-Cl in hydrogen chloride (Cl) 103.0; ΔH 146.1 - 170.3 = -24.2 kcal/mol

COC(=S)CCCO + methane (C) → CCOC(=S)CCCO + hydrogen ([H][H]); broken C-H in COC(=S)CCCO 98.8, C-H in methane (C) 104.7; formed C-C in CCOC(=S)CCCO 90.7, H-H in hydrogen ([H][H]) 104.1; ΔH 203.5 - 194.8 = 8.7 kcal/mol

COC(=S)CCN + water (O) → methyl hydroperoxide (COO) + NCCC=S; broken O-C in COC(=S)CCN 96.0, O-H in water (O) 118.6; formed O-O in methyl hydroperoxide (COO) 44.1, C-H in NCCC=S 91.4; ΔH 214.6 - 135.5 = 79.1 kcal/mol

COC(=S)CCl + hydrogen ([H][H]) → COC(C)=S + hydrogen chloride (Cl); broken C-Cl in COC(=S)CCl 70.3, H-H in hydrogen ([H][H]) 104.1; formed C-H in COC(C)=S 91.6, Cl-H in hydrogen chloride (Cl) 103.0; ΔH 174.4 - 194.6 = -20.2 kcal/mol

COC(=S)COC(C)=O + water (O) → methanol (CO) + COC(=S)COC=O; broken C-C in COC(=S)COC(C)=O 96.1, O-H in water (O) 118.6; formed C-O in methanol (CO) 91.8, C-H in COC(=S)COC=O 100.1; ΔH 214.7 - 191.9 = 22.8 kcal/mol

COC(=S)CS + chloromethane (CCl) → COC(C)=S + SCCl; broken C-C in COC(=S)CS 82.7, C-Cl in chloromethane (CCl) 83.6; formed C-C in COC(C)=S 90.6, C-Cl in SCCl 76.0; ΔH 166.3 - 166.6 = -0.3 kcal/mol

COCC(=S)C(=O)O + hydrogen ([H][H]) → CC(=S)C(=O)O + methanol (CO); broken C-O in COCC(=S)C(=O)O 64.1, H-H in hydrogen ([H][H]) 104.1; formed C-H in CC(=S)C(=O)O 82.9, O-H in methanol (CO) 104.7; ΔH 168.2 - 187.6 = -19.4 kcal/mol